Relaxed molecules, computed positions (nm). Atoms in no particular order

atom,x (nm),y (nm),z (nm)
N1,-0.1282,-0.0944,-0.2932
C2,0.0493,0.1940,-0.0364
H3,0.1239,0.2535,-0.0891
O4,-0.1753,-0.1517,0.1172
H5,-0.2907,-0.2438,-0.1779
H6,-0.3588,-0.1035,-0.0960
C7,0.0278,0.0843,-0.2646
N8,-0.1072,0.0152,-0.0835
C9,0.2223,-0.0180,0.2955
H10,-0.0073,-0.0275,-0.4453
H11,0.1044,0.1482,-0.3060
C12,0.2384,0.0674,0.0709
H13,-0.1446,-0.0697,0.0733
H14,-0.0581,0.1521,0.2102
C15,-0.0118,0.0952,-0.1320
C16,0.0408,0.1088,0.2009
H17,0.2649,-0.0732,0.3780
C18,0.0956,0.0381,0.3072
C19,-0.0341,-0.0131,-0.3414
H20,0.3922,-0.0464,0.1675
C21,-0.2413,-0.2265,0.0284
H22,-0.0292,0.2615,-0.0021
C23,-0.2684,-0.1638,-0.1082
H24,0.2941,0.0782,-0.0213
C25,-0.1608,-0.0759,-0.1651
C26,0.2937,-0.0030,0.1772
H27,0.0393,0.0263,0.3987
C28,0.1113,0.1238,0.0818
O29,-0.2823,-0.3359,0.0558

Bonds of each atom but hydrogen, with their lengths:
N1: C19 0.1334, C25 0.1335
C2: H3 0.1090, C15 0.1504, H22 0.1091, C28 0.1508
O4: H13 0.0979, C21 0.1336
C7: H11 0.1080, C15 0.1388, C19 0.1386
N8: C15 0.1336, C25 0.1335
C9: H17 0.1080, C18 0.1391, C26 0.1390
C12: H24 0.1083, C26 0.1390, C28 0.1395
C15: C2 0.1504, C7 0.1388, N8 0.1336
C16: H14 0.1084, C18 0.1389, C28 0.1392
C18: C9 0.1391, C16 0.1389, H27 0.1081
C19: N1 0.1334, C7 0.1386, H10 0.1083
C21: O4 0.1336, C23 0.1527, O29 0.1200
C23: H5 0.1084, H6 0.1093, C21 0.1527, C25 0.1501
C25: N1 0.1335, N8 0.1335, C23 0.1501
C26: C9 0.1390, C12 0.1390, H20 0.1081
C28: C2 0.1508, C12 0.1395, C16 0.1392
O29: C21 0.1200

Double bond: C21=O29
Aromatic bonds: N1:C19, N1:C25, C7:C15, C7:C19, N8:C15, N8:C25, C9:C18, C9:C26, C12:C26, C12:C28, C16:C18, C16:C28

SMILES: O=C(O)Cc1nccc(Cc2ccccc2)n1

Atoms in the order of the SMILES: O29, C21, O4, C23, C25, N1, C19, C7, C15, C2, C28, C16, C18, C9, C26, C12, N8

---

atom,x (nm),y (nm),z (nm)
H1,0.1113,0.3325,0.0761
H2,0.1933,-0.0438,0.3514
H3,-0.1915,-0.1890,-0.0792
H4,0.1415,0.2014,-0.0498
C5,-0.2905,-0.0205,-0.0037
F6,0.0629,0.0341,-0.3034
C7,0.1070,0.2280,0.0492
F8,-0.0222,-0.1633,-0.2865
H9,0.1486,-0.0172,-0.0795
C10,-0.1889,-0.0817,-0.0640
H11,-0.2897,0.0865,0.0126
H12,0.1826,-0.2371,0.2082
C13,-0.0652,-0.0108,-0.1105
H14,-0.0788,0.0968,-0.0989
F15,-0.1485,0.0055,-0.3310
C16,0.0543,-0.0110,0.1147
H17,0.0650,-0.1648,-0.0362
H18,0.3240,-0.0512,0.1490
C19,-0.0436,-0.0339,-0.2584
C20,0.0587,-0.0558,-0.0314
Si21,0.1958,-0.0898,0.2112
C22,0.0608,0.1374,0.1357
H23,0.0283,0.1718,0.2333
H24,-0.0380,-0.0481,0.1606
H25,-0.3769,-0.0756,0.0305

Bonds of each atom but hydrogen, with their lengths:
C5: C10 0.1331, H11 0.1082, H25 0.1080
F6: C19 0.1341
C7: H1 0.1080, H4 0.1082, C22 0.1335
F8: C19 0.1341
C10: H3 0.1084, C5 0.1331, C13 0.1500
C13: C10 0.1500, H14 0.1091, C19 0.1512, C20 0.1537
F15: C19 0.1335
C16: C20 0.1529, Si21 0.1885, C22 0.1500, H24 0.1096
C19: F6 0.1341, F8 0.1341, C13 0.1512, F15 0.1335
C20: H9 0.1090, C13 0.1537, C16 0.1529, H17 0.1093
Si21: H2 0.1476, H12 0.1479, C16 0.1885, H18 0.1476
C22: C7 0.1335, C16 0.1500, H23 0.1085

Double bonds: C5=C10, C7=C22

SMILES: C=C[C@H]([SiH3])C[C@H](C=C)C(F)(F)F

Atoms in the order of the SMILES: C7, C22, C16, Si21, C20, C13, C10, C5, C19, F8, F6, F15